**Bond dissociation enthalpies (computed, gas phase, 298.15 K, some bonds left out, ±0.5 kcal/mol)**

**C#CC1CCN(C=O)C1**

bond: radicals formed, bond dissociation enthalpy (kcal/mol)
- C-H: C#C[C]1CCN(C=O)C1 + [H], 87.2
- C-N: C#CC1CC[N]C1 + [CH]=O, 91.5
- C-H: C#CC1C[CH]N(C=O)C1 + [H], 91.6
- C-H: C#CC1[CH]N(C=O)CC1 + [H], 92.3
- C-H: C#CC1CCN([C]=O)C1 + [H], 94.0
- C-H: C#CC1[CH]CN(C=O)C1 + [H], 100.4
- C-C: [C]#C + O=CN1C[CH]CC1, 123.2
- C-H: [C]#CC1CCN(C=O)C1 + [H], 133.6

**C#CC1CCN(CC)C1**

- C-N: C#CC1CC[N]C1 + [CH2]C, 77.7
- C-C: C#CC1CCN([CH2])C1 + [CH3], 81.9
- C-H: C#C[C]1CCN(CC)C1 + [H], 85.7
- C-H: C#CC1C[CH]N(CC)C1 + [H], 90.9
- C-H: C#CC1[CH]N(CC)CC1 + [H], 91.9
- C-H: C#CC1CCN([CH]C)C1 + [H], 92.2
- C-H: C#CC1[CH]CN(CC)C1 + [H], 98.5
- C-H: C#CC1CCN(C[CH2])C1 + [H], 101.5
- C-C: [C]#C + CCN1C[CH]CC1, 122.5
- C-H: [C]#CC1CCN(CC)C1 + [H], 133.2

**C#CC1CCN(Cl)C1**

- Cl-N: C#CC1CC[N]C1 + [Cl], 54.9
- C-H: C#C[C]1CCN(Cl)C1 + [H], 86.0
- C-H: C#CC1[CH]CN(Cl)C1 + [H], 98.9
- C-C: [C]#C + ClN1C[CH]CC1, 122.2
- C-H: [C]#CC1CCN(Cl)C1 + [H], 133.5

**C#CC1CCN(F)C1**

- F-N: C#CC1CC[N]C1 + [F], 68.9
- C-H: C#C[C]1CCN(F)C1 + [H], 86.2
- C-H: C#CC1[CH]CN(F)C1 + [H], 99.0
- C-C: [C]#C + FN1C[CH]CC1, 122.5
- C-H: [C]#CC1CCN(F)C1 + [H], 133.3

**C#CC1CCN(N(C)C)C1**

- N-N: C#CC1CC[N]C1 + C[N]C, 54.0
- C-N: C#CC1CCN([N]C)C1 + [CH3], 62.7
- C-H: C#C[C]1CCN(N(C)C)C1 + [H], 85.8
- C-H: C#CC1C[CH]N(N(C)C)C1 + [H], 90.6
- C-H: C#CC1[CH]N(N(C)C)CC1 + [H], 91.4
- C-H: C#CC1CCN(N([CH2])C)C1 + [H], 94.0
- C-H: C#CC1[CH]CN(N(C)C)C1 + [H], 98.8
- C-C: [C]#C + CN(C)N1C[CH]CC1, 122.6
- C-H: [C]#CC1CCN(N(C)C)C1 + [H], 133.2

**C#CC1CCN(N)C1**

- N-N: C#CC1CC[N]C1 + [NH2], 60.3
- N-H: C#CC1CCN([NH])C1 + [H], 80.7
- C-H: C#C[C]1CCN(N)C1 + [H], 85.7
- C-H: C#CC1C[CH]N(N)C1 + [H], 91.4
- C-H: C#CC1[CH]N(N)CC1 + [H], 92.0
- C-H: C#CC1[CH]CN(N)C1 + [H], 98.6
- C-C: [C]#C + NN1C[CH]CC1, 122.4
- C-H: [C]#CC1CCN(N)C1 + [H], 133.2